Calculated bond dissociation enthalpies (isolated molecules, 298.15 K, ±1.9 kJ/mol)

O=C(NCC1CC1)NCC(F)(F)F

bond	radicals formed	bond dissociation enthalpy (kJ/mol)
C-F	O=C(NC[C](F)F)NCC1CC1 + [F]	536.0
C-H	O=C(NCC1[CH]C1)NCC(F)(F)F + [H]	456.1
C-H	O=C(NC[C]1CC1)NCC(F)(F)F + [H]	451.3
N-H	O=C([N]CC1CC1)NCC(F)(F)F + [H]	432.7
N-H	O=C([N]CC(F)(F)F)NCC1CC1 + [H]	428.6
C-N	O=[C]NCC(F)(F)F + [NH]CC1CC1	400.5
C-N	O=[C]NCC1CC1 + [NH]CC(F)(F)F	396.7
C-H	O=C(N[CH]C(F)(F)F)NCC1CC1 + [H]	395.0
C-C	[CH2]NC(=O)NCC1CC1 + F[C](F)F	390.5
C-C	[CH2]NC(=O)NCC(F)(F)F + [CH]1CC1	390.3
C-H	O=C(N[CH]C1CC1)NCC(F)(F)F + [H]	389.1
C-N	[NH]C(=O)NCC1CC1 + [CH2]C(F)(F)F	384.0
C-N	[NH]C(=O)NCC(F)(F)F + [CH2]C1CC1	374.5

Nc1c[nH]c(F)n1

bond	radicals formed	bond dissociation enthalpy (kJ/mol)
C-F	Nc1c[nH][c]n1 + [F]	542.5
C-H	Nc1[c][nH]c(F)n1 + [H]	462.7
C-N	[NH2] + Fc1n[c]c[nH]1	456.3
N-H	[NH]c1c[nH]c(F)n1 + [H]	356.8
N-H	NC1=C[N]C(F)=N1 + [H]	319.6

Oc1cncc(Br)c1

bond	radicals formed	bond dissociation enthalpy (kJ/mol)
C-H	Oc1[c]c(Br)cnc1 + [H]	479.3
C-O	[OH] + Brc1c[c]cnc1	464.8
C-H	Oc1cn[c]c(Br)c1 + [H]	458.9
C-H	Oc1[c]ncc(Br)c1 + [H]	447.1
O-H	[O]c1cncc(Br)c1 + [H]	372.2
C-Br	Oc1c[c]cnc1 + [Br]	340.5